Calculated geometry (gas phase, Å, at the energy minimum)

22
C7H13FO
H 1.4279 -0.4750 -0.1053
C 2.2923 1.8614 -0.8816
H -1.8058 -2.8186 -0.8062
H 2.2049 0.3973 1.2363
C -1.6320 -2.1746 0.0531
C 0.1045 0.1073 1.4596
O 1.1577 1.5695 -0.1008
C -1.3413 -0.4015 -1.6579
C 1.3154 0.3606 0.5971
H 3.1840 1.9683 -0.2566
H -1.2545 1.2701 0.3163
H 2.1011 2.7986 -1.3953
H -1.4756 -1.1308 -2.4456
H -2.4988 -2.2359 0.7133
F 0.1119 1.0042 2.5249
C -1.3920 -0.7550 -0.3720
H 2.4749 1.0751 -1.6209
H -1.1636 0.6255 -1.9453
C -1.2146 0.2621 0.7228
H -2.0128 0.1568 1.4607
H -0.7825 -2.5753 0.6092
H 0.1989 -0.8902 1.8943
SMILES: C=C(C)C[C@H](F)COC